Computed positions (Å), a relaxed molecule. Atoms in the order of the SMILES, hydrogens last

C=CCC/C(=N\CF)OC:

Angles: C1–C2–C3 124°, C2–C3–C4 111°, C3–C4–C5 112°, C4–C5–N6 129°, C4–C5–O9 111°, N6–C5–O9 120°, C5–N6–C7 118°, N6–C7–F8 112°, C5–O9–C10 116°

22
C=CCC/C(=N\CF)OC
C 1.908 2.731 -1.519
C 1.231 1.627 -1.830
C 0.998 0.490 -0.888
C -0.494 0.333 -0.565
C -0.744 -0.845 0.328
N -0.964 -0.876 1.582
C -1.022 0.366 2.283
F 0.169 1.085 2.168
O -0.684 -1.987 -0.372
C -0.866 -3.190 0.377
H 2.040 3.532 -2.232
H 2.349 2.856 -0.539
H 0.794 1.533 -2.820
H 1.549 0.655 0.038
H 1.355 -0.443 -1.331
H -0.858 1.245 -0.096
H -1.052 0.173 -1.490
H -1.819 1.015 1.912
H -1.161 0.171 3.342
H -0.780 -3.993 -0.347
H -1.843 -3.198 0.851
H -0.102 -3.275 1.146